Calculated conformers (gas phase, atoms numbered as in the SMILES, hydrogens last, from a machine-learned potential, ±0.1 kcal/mol)

**CC(=O)OCS(=O)(=O)NCCc1ccccc1**

conformer	shape	ΔE (kcal/mol)
1	C1-C2-O4-C5 175°; C2-O4-C5-S6 -97°; O4-C5-S6-O7 172°; C5-S6-N9-C10 87°; S6-N9-C10-C11 82°	0.00
2	C1-C2-O4-C5 173°; C2-O4-C5-S6 -97°; O4-C5-S6-O7 -56°; C5-S6-N9-C10 88°; S6-N9-C10-C11 -167°	0.26
3	C1-C2-O4-C5 178°; C2-O4-C5-S6 169°; O4-C5-S6-O7 173°; C5-S6-N9-C10 99°; S6-N9-C10-C11 -118°	1.00
4	C1-C2-O4-C5 177°; C2-O4-C5-S6 -75°; O4-C5-S6-O7 -23°; C5-S6-N9-C10 62°; S6-N9-C10-C11 163°	1.41
5	C1-C2-O4-C5 -177°; C2-O4-C5-S6 69°; O4-C5-S6-O7 13°; C5-S6-N9-C10 -89°; S6-N9-C10-C11 76°; hydrogen bond N9-H···O3 2.15 Å	1.83

**CC(=O)OCS(=O)(=O)NCCl**

conformer	shape	ΔE (kcal/mol)
1	C1-C2-O4-C5 179°; C2-O4-C5-S6 -97°; O4-C5-S6-O7 170°; C5-S6-N9-C10 87°; S6-N9-C10-Cl11 88°	0.00
2	C1-C2-O4-C5 171°; C2-O4-C5-S6 -94°; O4-C5-S6-O7 44°; C5-S6-N9-C10 78°; S6-N9-C10-Cl11 -79°	0.01
3	C1-C2-O4-C5 -175°; C2-O4-C5-S6 96°; O4-C5-S6-O7 -166°; C5-S6-N9-C10 -88°; S6-N9-C10-Cl11 170°	1.55

**CC(C)(C)CNS(=O)(=O)CC(C)(C)C**

conformer	shape	ΔE (kcal/mol)
1	C1-C2-C5-N6 -62°; C2-C5-N6-S7 147°; C5-N6-S7-O8 -180°; N6-S7-C10-C11 78°; S7-C10-C11-C12 -49°	0.00
2	C1-C2-C5-N6 177°; C2-C5-N6-S7 140°; C5-N6-S7-O8 -50°; N6-S7-C10-C11 78°; S7-C10-C11-C12 74°	0.00
3	C1-C2-C5-N6 59°; C2-C5-N6-S7 151°; C5-N6-S7-O8 154°; N6-S7-C10-C11 171°; S7-C10-C11-C12 49°	0.10
4	C1-C2-C5-N6 62°; C2-C5-N6-S7 -134°; C5-N6-S7-O8 47°; N6-S7-C10-C11 -180°; S7-C10-C11-C12 -59°	0.18
5	C1-C2-C5-N6 180°; C2-C5-N6-S7 -173°; C5-N6-S7-O8 -155°; N6-S7-C10-C11 80°; S7-C10-C11-C12 -52°	0.64